Conformers (computed, gas phase, atoms numbered as in the SMILES, hydrogens last, ±0.1 kcal/mol):

**C/N=C(/CC=O)c1ccc(F)cc1**

conformer	shape	ΔE (kcal/mol)
1	N2-C3-C4-C5 -77°; C3-C4-C5-O6 -118°; N2-C3-C7-C8 -50°	0.00
2	N2-C3-C4-C5 -105°; C3-C4-C5-O6 4°; N2-C3-C7-C8 -110°	0.02
3	N2-C3-C4-C5 -8°; C3-C4-C5-O6 125°; N2-C3-C7-C8 59°	0.40
4	N2-C3-C4-C5 -95°; C3-C4-C5-O6 -121°; N2-C3-C7-C8 -125°	0.70
5	N2-C3-C4-C5 109°; C3-C4-C5-O6 124°; N2-C3-C7-C8 -55°	0.70

**C/N=C(\CC=O)c1ccc(F)cc1**

conformer	shape	ΔE (kcal/mol)
1	N2-C3-C4-C5 -95°; C3-C4-C5-O6 -120°; N2-C3-C7-C8 166°	0.00
2	N2-C3-C4-C5 -86°; C3-C4-C5-O6 4°; N2-C3-C7-C8 158°	0.68
3	N2-C3-C4-C5 -75°; C3-C4-C5-O6 118°; N2-C3-C7-C8 -158°	1.18

**C/N=C(\CC=O)c1ccc(N)cc1**

conformer	shape	ΔE (kcal/mol)
1	N2-C3-C4-C5 -95°; C3-C4-C5-O6 -122°; N2-C3-C7-C8 168°; C9-C10-N11-H22 -157°	0.00
2	N2-C3-C4-C5 -89°; C3-C4-C5-O6 120°; N2-C3-C7-C8 -9°; C9-C10-N11-H22 158°	0.40
3	N2-C3-C4-C5 -88°; C3-C4-C5-O6 9°; N2-C3-C7-C8 164°; C9-C10-N11-H22 157°	1.04
4	N2-C3-C4-C5 -75°; C3-C4-C5-O6 121°; N2-C3-C7-C8 -164°; C9-C10-N11-H22 26°	1.11